# Bond dissociation enthalpies (calculated, isolated molecules, 298.15 K, ±0.02 eV)

## COCOC(=O)COC

bond: radicals formed | bond dissociation enthalpy (eV)
C-O: methyl radical, [CH3] + COCC(=O)OC[O] | 3.567
C-O: methoxy radical, C[O] + [CH2]OC(=O)COC | 3.838
C-O: [CH2]OC + COCC([O])=O | 3.910
C-O: COC[O] + COC[C]=O | 4.128
C-C: COCO[C]=O + [CH2]OC | 3.727
C-O: [CH2]C(=O)OCOC + methoxy radical, C[O] | 3.436
C-O: COCOC(=O)C[O] + methyl radical, [CH3] | 3.669
C-H: [CH2]OCOC(=O)COC + hydrogen atom, [H] | 4.201
C-H: CO[CH]OC(=O)COC + hydrogen atom, [H] | 4.246
C-H: CO[CH]C(=O)OCOC + hydrogen atom, [H] | 3.802
C-H: [CH2]OCC(=O)OCOC + hydrogen atom, [H] | 4.195

## FCCc1cccc(C2CC2)c1

C-F: fluorine atom, [F] + [CH2]Cc1cccc(C2CC2)c1 | 4.924
C-C: [CH2]F + [CH2]c1cccc(C2CC2)c1 | 3.470
C-C: [CH2]CF + [c]1cccc(C2CC2)c1 | 4.493
C-C: FCCc1c[c]ccc1 + [CH]1CC1 | 4.885
C-H: F[CH]Cc1cccc(C2CC2)c1 + hydrogen atom, [H] | 4.327
C-H: FC[CH]c1cccc(C2CC2)c1 + hydrogen atom, [H] | 3.887
C-H: FCCc1[c]ccc(C2CC2)c1 + hydrogen atom, [H] | 4.906
C-H: FCCc1c[c]cc(C2CC2)c1 + hydrogen atom, [H] | 4.879
C-H: FCCc1cc[c]c(C2CC2)c1 + hydrogen atom, [H] | 4.874
C-H: FCCc1cccc([C]2CC2)c1 + hydrogen atom, [H] | 4.236
C-H: FCCc1cccc(C2[CH]C2)c1 + hydrogen atom, [H] | 4.703
C-H: FCCc1[c]c(C2CC2)ccc1 + hydrogen atom, [H] | 4.860